Geometry (computed, gas phase, Å, at the energy minimum)

**CS(=O)(=O)[C@@H]1CC[C@H](C(F)(F)F)SC1, C7H11F3O2S2**

Rotational constants (GHz): 1.119, 0.316, 0.299

25
CS(=O)(=O)[C@@H]1CC[C@H](C(F)(F)F)SC1 C7H11F3O2S2
F 1.9181 1.0529 -1.1568
H 0.4979 -2.5563 -1.3671
H -0.4300 0.4016 -1.1779
H -0.8093 2.6696 -0.2442
S -1.3697 -2.1833 0.0417
F 1.4204 3.1480 -1.1454
C 1.8423 2.1380 -0.3703
O -2.7599 -1.9417 -0.2160
H -2.0280 0.5474 -0.4570
H 1.3917 -0.9871 0.1029
C -0.5742 -2.4606 -1.5128
F 3.0809 2.4321 0.0183
C -0.5615 1.8433 0.4222
H 1.0501 2.8480 1.4179
H -1.1434 1.9764 1.3348
C 0.9123 1.9489 0.8156
C -0.6727 -0.6611 0.6804
H -0.8181 -1.6572 -2.2010
H -1.2345 -0.5529 1.6138
C -0.9623 0.5235 -0.2335
H 0.9526 -1.6706 1.6745
C 0.8030 -0.8258 1.0045
O -0.9723 -3.2387 0.9287
S 1.4527 0.6061 1.8992
H -0.9862 -3.4006 -1.8726

**CC1=C[C@@H]1C(=O)O, C5H6O2**

Rotational constants (GHz): 5.307, 1.756, 1.676

13
CC1=C[C@@H]1C(=O)O C5H6O2
C 0.6628 -0.4593 0.4129
H 2.2378 0.5866 -1.1431
H 1.0308 -0.6331 1.4178
C -0.8334 1.9011 0.0937
H -0.6046 -3.3518 0.1860
H -0.6239 2.7982 -0.4834
C -0.0693 -1.6052 -0.1848
H -1.7593 1.4554 -0.2681
C 1.3747 0.4941 -0.5138
C 0.2620 0.9265 -0.0339
H -0.9802 2.1736 1.1379
O -0.1091 -2.6664 0.6513
O -0.5885 -1.6197 -1.2726

**C[Si](C)(C)C(=O)CC(=O)C(F)F, C7H12F2O2Si**

Rotational constants (GHz): 1.442, 0.423, 0.401

24
C[Si](C)(C)C(=O)CC(=O)C(F)F C7H12F2O2Si
C 0.4980 1.5655 -2.5521
C -1.6577 -0.1366 0.7237
H 3.1011 1.3474 -0.5707
C -0.8747 -0.8910 1.7611
O 0.3058 -0.7441 1.9728
H -1.9799 -0.8607 -0.0315
H 1.9681 2.4269 0.2476
O -1.2115 2.1237 0.1949
C 0.9990 -1.1740 -1.2668
H -0.3078 1.1222 -3.1380
F -2.2841 -2.7769 1.7684
C 2.1784 1.3836 0.0104
H 1.8461 -1.3277 -1.9377
C -1.6539 -1.9085 2.5963
H 1.4032 1.5498 -3.1609
H -1.0006 -2.4569 3.2710
F -2.6034 -1.2606 3.3103
H 2.3340 0.8433 0.9430
H 0.2376 2.6048 -2.3524
Si 0.7662 0.6512 -0.9513
H -2.5556 0.2845 1.1800
H 1.2028 -1.7193 -0.3459
C -0.8351 0.9699 0.0735
H 0.1238 -1.6164 -1.7457